**Computed proton affinities (isolated molecules, 298.15 K, ±2 kJ/mol)**

C#CCCCCCC(=O)O

ion formed: atom | proton affinity (kJ/mol)
C#CCCCCCC(O)=[OH+]: O | 836

C#CCCCCCC(=O)OC

C#CCCCCCC(=[OH+])OC: O | 842

C#CCCCCCC=O

C#CCCCCCC=[OH+]: O | 815